A relaxed molecule, computed positions (Å). Atoms in no particular order

Positions:
H1 -4.095 -2.600 1.365
C2 -3.072 -1.543 -0.173
C3 4.317 0.450 -0.281
C4 -1.638 -1.700 0.284
H5 -1.639 -1.684 1.377
C6 -0.652 0.638 0.499
H7 5.344 0.116 -0.303
C8 0.211 1.714 -0.171
O9 -1.954 1.173 0.704
H10 -0.848 2.975 0.795
H11 0.338 -1.074 -0.277
C12 -0.672 -0.666 -0.281
H13 -0.162 1.852 -1.195
H14 1.581 0.667 -2.267
C15 -4.035 -2.607 0.276
H16 -2.506 0.905 -0.041
H17 -0.933 -0.462 -1.323
C18 3.518 0.322 -1.412
H19 2.060 1.914 1.790
C20 2.468 1.452 0.902
H21 -1.327 -2.710 0.004
C22 1.659 1.315 -0.225
H23 3.923 -0.110 -2.316
H24 -3.677 -3.592 -0.021
H25 4.411 1.136 1.750
C26 2.197 0.757 -1.382
H27 -0.242 0.464 1.498
C28 3.790 1.022 0.874
O29 -3.436 -0.612 -0.864
H30 -5.016 -2.423 -0.148
O31 0.086 2.915 0.561

Bonds of each atom but hydrogen, with their lengths:
C2: C4 1.513, C15 1.504, O29 1.215
C3: H7 1.080, C18 1.391, C28 1.392
C4: C2 1.513, H5 1.093, C12 1.524, H21 1.093
C6: C8 1.533, O9 1.422, C12 1.520, H27 1.094
C8: C6 1.533, H13 1.099, C22 1.503, O31 1.412
O9: C6 1.422, H16 0.965
C12: C4 1.524, C6 1.520, H11 1.089, H17 1.093
C15: H1 1.091, C2 1.504, H24 1.089, H30 1.084
C18: C3 1.391, H23 1.081, C26 1.391
C20: H19 1.081, C22 1.394, C28 1.390
C22: C8 1.503, C20 1.394, C26 1.393
C26: H14 1.082, C18 1.391, C22 1.393
C28: C3 1.392, C20 1.390, H25 1.080
O29: C2 1.215
O31: C8 1.412, H10 0.965

Double bond: C2=O29
Aromatic bonds: C3:C18, C3:C28, C18:C26, C20:C22, C20:C28, C22:C26

SMILES: CC(=O)CC[C@H](O)[C@@H](O)c1ccccc1

Atoms in the order of the SMILES: C15, C2, O29, C4, C12, C6, O9, C8, O31, C22, C26, C18, C3, C28, C20